## Calculated isomers (isolated molecules, 298.15 K, ±0.4 kcal/mol)

### C12H21F2N3O2

| isomer | relative enthalpy (kcal/mol) |
| --- | --- |
| CN[C@@]1(N)C[C@@H]1NC(=O)[C@]1(CCO)CC[C@@H]1C(F)F | 0.0 |
| CN[C@@]1(N)C[C@H]1NC(=O)[C@@]1(CCO)CC[C@@H]1C(F)F | 1.1 |
| CN[C@@]1(N)C[C@@H]1NC(=O)[C@]1(CCO)CC[C@H]1C(F)F | 1.2 |
| CN[C@@]1(N)C[C@H]1NC(=O)[C@@]1(CCO)CC[C@H]1C(F)F | 2.0 |

### C5H10N2O4

| isomer | relative enthalpy (kcal/mol) |
| --- | --- |
| COC(=O)[C@@](N)(O)CC(N)=O | 3.4 |
| CC(=O)NC[C@@H](CO)[N+](=O)[O-] | 72.4 |
| CC(=O)O[C@@H](CN)C[N+](=O)[O-] | 79.0 |
| COCNC(=O)[C@@H](N)C(=O)O | 11.4 |
| CO[C@@](O)(CC(N)=O)C(N)=O | 0.0 |
| CC(=O)NC[C@@H](O)C[N+](=O)[O-] | 72.5 |

### C7H12BrF3

| isomer | relative enthalpy (kcal/mol) |
| --- | --- |
| CC(C)(C)[C@@H](Br)CC(F)(F)F | 0.0 |
| CCCC[C@@H](CBr)C(F)(F)F | 3.4 |

### C20H20N2O

| isomer | relative enthalpy (kcal/mol) |
| --- | --- |
| ONc1ccc2cc(/N=C\C3CCCC3)c3ccccc3c2c1 | 2.0 |
| ONc1ccc2cc(/N=C/C3CCCC3)c3ccccc3c2c1 | 0.0 |